# Electron affinities of radicals (computed, gas phase, 298.15 K, ±0.4 kcal/mol)

radical	anion	electron affinity (kcal/mol)
[C]#Cc1nnon1	[C-]#Cc1nnon1	95.3